## Tautomeric equilibria, computed (isolated molecules, 298.15 K, ±1.5 kJ/mol)

tautomer A: tautomer B; ΔH (A to B) (kJ/mol); ΔG (A to B) (kJ/mol)
O=c1cc[nH]c(Br)n1: Oc1ccnc(Br)n1; -32; -30
O=c1ccnc(Br)[nH]1: Oc1ccnc(Br)n1; 0; 1